Effects of one substituent (computed, isolated molecules, 298.15 K, ±0.5 kcal/mol)

**Bond dissociation enthalpy**

substituent	molecule	product	bond dissociation enthalpy (kcal/mol)
2-thienyl	CC(=O)CCC(Br)c1cccs1	CC(=O)CC[C](Br)c1cccs1 + [H]	85.0
4-methoxyphenyl	COc1ccc(C(Br)CCC(C)=O)cc1	COc1ccc([C](Br)CCC(C)=O)cc1 + [H]	88.3
mercapto	CC(=O)CCC(S)Br	CC(=O)CC[C](S)Br + [H]	93.7
aminomethyl	CC(=O)CCC(Br)CN	CC(=O)CC[C](Br)CN + [H]	97.5
methyl	CC(=O)CCC(C)Br	C[C](Br)CCC(C)=O + [H]	97.9
H	CC(=O)CCCBr	CC(=O)CC[CH]Br + [H]	99.2

substituent	molecule	product	bond dissociation enthalpy (kcal/mol)
dimethylamino	CN(C)c1ccc2nc(O)[nH]c2c1	CN(C)c1c[c]c2nc(O)[nH]c2c1 + [H]	113.9
cyclopropyl	Oc1nc2ccc(C3CC3)cc2[nH]1	Oc1nc2[c]cc(C3CC3)cc2[nH]1 + [H]	114.2
isopropyl	CC(C)c1ccc2nc(O)[nH]c2c1	CC(C)c1c[c]c2nc(O)[nH]c2c1 + [H]	114.3
amino	Nc1ccc2nc(O)[nH]c2c1	Nc1c[c]c2nc(O)[nH]c2c1 + [H]	114.3
ethyl	CCc1ccc2nc(O)[nH]c2c1	CCc1c[c]c2nc(O)[nH]c2c1 + [H]	114.3
aminomethyl	NCc1ccc2nc(O)[nH]c2c1	NCc1c[c]c2nc(O)[nH]c2c1 + [H]	114.4
mercapto	Oc1nc2ccc(S)cc2[nH]1	Oc1nc2[c]cc(S)cc2[nH]1 + [H]	114.5
hydroxy	Oc1ccc2nc(O)[nH]c2c1	Oc1c[c]c2nc(O)[nH]c2c1 + [H]	114.6
bromo	Oc1nc2ccc(Br)cc2[nH]1	Oc1nc2[c]cc(Br)cc2[nH]1 + [H]	114.7
ethynyl	C#Cc1ccc2nc(O)[nH]c2c1	C#Cc1c[c]c2nc(O)[nH]c2c1 + [H]	114.8
carbamoyl	NC(=O)c1ccc2nc(O)[nH]c2c1	NC(=O)c1c[c]c2nc(O)[nH]c2c1 + [H]	114.8
chloro	Oc1nc2ccc(Cl)cc2[nH]1	Oc1nc2[c]cc(Cl)cc2[nH]1 + [H]	114.8
methoxycarbonyl	COC(=O)c1ccc2nc(O)[nH]c2c1	COC(=O)c1c[c]c2nc(O)[nH]c2c1 + [H]	114.8
fluoro	Oc1nc2ccc(F)cc2[nH]1	Oc1nc2[c]cc(F)cc2[nH]1 + [H]	114.9
carboxy	O=C(O)c1ccc2nc(O)[nH]c2c1	O=C(O)c1c[c]c2nc(O)[nH]c2c1 + [H]	114.9
formyl	O=Cc1ccc2nc(O)[nH]c2c1	O=Cc1c[c]c2nc(O)[nH]c2c1 + [H]	115.0
methylsulfonyl	CS(=O)(=O)c1ccc2nc(O)[nH]c2c1	CS(=O)(=O)c1c[c]c2nc(O)[nH]c2c1 + [H]	115.1
trifluoromethyl	Oc1nc2ccc(C(F)(F)F)cc2[nH]1	Oc1nc2[c]cc(C(F)(F)F)cc2[nH]1 + [H]	115.1
cyano	N#Cc1ccc2nc(O)[nH]c2c1	N#Cc1c[c]c2nc(O)[nH]c2c1 + [H]	115.2
nitro	O=[N+]([O-])c1ccc2nc(O)[nH]c2c1	O=[N+]([O-])c1c[c]c2nc(O)[nH]c2c1 + [H]	115.4

**Proton affinity**

substituent	molecule	product	proton affinity (kcal/mol)
nitro	CC(=O)c1cccc([N+](=O)[O-])n1	CC(=O)c1cccc([N+](=O)[O-])[nH+]1	207.8
trifluoromethyl	CC(=O)c1cccc(C(F)(F)F)n1	CC(=O)c1cccc(C(F)(F)F)[nH+]1	211.8
methylsulfonyl	CC(=O)c1cccc(S(C)(=O)=O)n1	CC(=O)c1cccc(S(C)(=O)=O)[nH+]1	214.0
chloro	CC(=O)c1cccc(Cl)n1	CC(=O)c1cccc(Cl)[nH+]1	216.0
formyl	CC(=O)c1cccc(C=O)n1	CC(=O)c1cccc(C=O)[nH+]1	216.4
carboxy	CC(=O)c1cccc(C(=O)O)n1	CC(=O)c1cccc(C(=O)O)[nH+]1	217.8
hydroxy	CC(=O)c1cccc(O)n1	CC(=O)c1cccc(O)[nH+]1	218.8
H	2-acetylpyridine, CC(=O)c1ccccn1	CC(=O)c1cccc[nH+]1	222.0
ethynyl	C#Cc1cccc(C(C)=O)n1	C#Cc1cccc(C(C)=O)[nH+]1	222.4
methoxy	COc1cccc(C(C)=O)n1	COc1cccc(C(C)=O)[nH+]1	223.3
acetoxy	CC(=O)Oc1cccc(C(C)=O)n1	CC(=O)Oc1cccc(C(C)=O)[nH+]1	224.1
vinyl	C=Cc1cccc(C(C)=O)n1	C=Cc1cccc(C(C)=O)[nH+]1	225.4
ethyl	CCc1cccc(C(C)=O)n1	CCc1cccc(C(C)=O)[nH+]1	227.3
cyclopropyl	CC(=O)c1cccc(C2CC2)n1	CC(=O)c1cccc(C2CC2)[nH+]1	227.5
isopropyl	CC(=O)c1cccc(C(C)C)n1	CC(=O)c1cccc(C(C)C)[nH+]1	228.0
amino	CC(=O)c1cccc(N)n1	CC(=O)c1cccc(N)[nH+]1	228.2
phenyl	CC(=O)c1cccc(-c2ccccc2)n1	CC(=O)c1cccc(-c2ccccc2)[nH+]1	228.7
tert-butyl	CC(=O)c1cccc(C(C)(C)C)n1	CC(=O)c1cccc(C(C)(C)C)[nH+]1	229.5
benzyl	CC(=O)c1cccc(Cc2ccccc2)n1	CC(=O)c1cccc(Cc2ccccc2)[nH+]1	231.0
dimethylamino	CC(=O)c1cccc(N(C)C)n1	CC(=O)c1cccc(N(C)C)[nH+]1	234.6